**Conformers, calculated (isolated molecules, atoms numbered as in the SMILES, hydrogens last, ±0.4 kJ/mol)**

COC(=O)c1cnc(C(N)=O)cc1S(N)(=O)=O:

conformer: shape | ΔE (kJ/mol)
- 1: C1-O2-C3-O4 -2°; O2-C3-C5-C6 44°; N7-C8-C9-N10 -1°; C8-C9-N10-H22 0°; C12-C13-S14-N15 112°; hydrogen bond N15-H···O4 2.02 Å | 0.0
- 2: C1-O2-C3-O4 -1°; O2-C3-C5-C6 40°; N7-C8-C9-N10 -1°; C8-C9-N10-H22 0°; C12-C13-S14-N15 109°; hydrogen bond N15-H···O4 2.13 Å | 4.9
- 3: C1-O2-C3-O4 8°; O2-C3-C5-C6 -133°; N7-C8-C9-N10 -1°; C8-C9-N10-H22 0°; C12-C13-S14-N15 102° | 13.3
- 4: C1-O2-C3-O4 -9°; O2-C3-C5-C6 133°; N7-C8-C9-N10 -1°; C8-C9-N10-H22 -180°; C12-C13-S14-N15 23° | 18.0

C[C@@H](CO)N=[N+]=[N-]:

- 1: C1-C2-C3-O4 -179°; C2-C3-O4-H14 -56°; C1-C2-N5-N6 69° | 0.0
- 2: C1-C2-C3-O4 61°; C2-C3-O4-H14 59°; C1-C2-N5-N6 58° | 1.7
- 3: C1-C2-C3-O4 -176°; C2-C3-O4-H14 -50°; C1-C2-N5-N6 -48° | 3.9
- 4: C1-C2-C3-O4 -176°; C2-C3-O4-H14 -169°; C1-C2-N5-N6 158° | 6.1
- 5: C1-C2-C3-O4 62°; C2-C3-O4-H14 78°; C1-C2-N5-N6 -30° | 6.5

CC(=O)C/C=N/C(C)=O:

- 1: C1-C2-C4-C5 -175°; C2-C4-C5-N6 122°; C5-N6-C7-C8 129° | 0.0
- 2: C1-C2-C4-C5 -174°; C2-C4-C5-N6 119°; C5-N6-C7-C8 125° | 0.0
- 3: C1-C2-C4-C5 -83°; C2-C4-C5-N6 110°; C5-N6-C7-C8 -131° | 2.4
- 4: C1-C2-C4-C5 76°; C2-C4-C5-N6 1°; C5-N6-C7-C8 -132° | 2.5
- 5: C1-C2-C4-C5 90°; C2-C4-C5-N6 -103°; C5-N6-C7-C8 -133° | 2.6

CS(=O)(=O)[C@@H]1C[C@H](Oc2nnns2)C[C@]1(C(=O)O)C(F)F:

- 1: C1-S2-C5-C6 -177°; C6-C7-O8-C9 171°; C7-O8-C9-N10 -2°; C14-C15-C16-O17 114°; C15-C16-O18-H31 180° | 0.0
- 2: C1-S2-C5-C6 -144°; C6-C7-O8-C9 72°; C7-O8-C9-N10 7°; C14-C15-C16-O17 153°; C15-C16-O18-H31 -177° | 5.5
- 3: C1-S2-C5-C6 -166°; C6-C7-O8-C9 79°; C7-O8-C9-N10 0°; C14-C15-C16-O17 134°; C15-C16-O18-H31 -177° | 7.9
- 4: C1-S2-C5-C6 38°; C6-C7-O8-C9 77°; C7-O8-C9-N10 -4°; C14-C15-C16-O17 53°; C15-C16-O18-H31 -178° | 9.0
- 5: C1-S2-C5-C6 -64°; C6-C7-O8-C9 70°; C7-O8-C9-N10 -1°; C14-C15-C16-O17 104°; C15-C16-O18-H31 -10° | 16.5